## Geometry (calculated, gas phase, Å, at the energy minimum)

21
C6H9FO4S
H -2.273 -2.108 -2.226
H 0.660 0.424 -2.620
C 0.783 -0.353 2.980
H 0.789 -0.982 2.101
S -0.126 -1.561 -1.595
H 0.566 1.591 3.774
O -0.865 1.595 -0.799
H -1.561 -0.902 -3.336
O -0.315 -1.920 -0.220
O 0.828 0.909 0.540
H 1.763 -0.240 -1.374
C 0.591 0.960 2.896
C 0.127 0.947 -0.608
O 0.580 -2.431 -2.483
C 0.340 1.679 1.615
C -1.698 -1.187 -2.297
H 0.930 -0.822 3.941
C 0.733 0.011 -1.617
H -2.167 -0.392 -1.724
F 1.022 2.870 1.607
H -0.708 1.912 1.444

Structure: C=C[C@@H](F)OC(=O)CS(C)(=O)=O

25
C11H10ClFO2
H 0.290 2.208 0.782
H 1.409 -2.548 -0.256
C 0.069 -1.245 1.354
C -0.652 -0.066 1.955
H -1.413 -0.456 2.625
H -3.986 0.737 -1.212
C -1.208 2.612 -0.692
C -2.483 0.339 0.278
O 1.310 -0.876 0.934
C -3.054 1.052 -0.768
F 2.680 -2.616 1.279
O -0.388 -2.343 1.208
H 3.766 -0.545 -0.043
C -2.407 2.185 -1.244
C 3.090 -1.219 -0.554
H 0.055 0.539 2.517
C -1.280 0.749 0.850
H 2.492 -2.127 -2.353
H -0.722 3.495 -1.078
C 3.174 -1.448 -1.860
H -2.975 -0.550 0.649
C 2.066 -1.880 0.295
C -0.648 1.886 0.353
Cl -3.109 3.080 -2.549
H 3.923 -0.965 -2.470

Structure: C=C[C@@H](F)OC(=O)Cc1ccc(Cl)cc1

21
C5H10BNO4
H 1.210 2.121 0.087
C 0.861 -3.306 1.953
O -0.742 2.393 -2.715
H -1.270 -1.388 2.140
H 1.717 -3.829 2.352
C -0.317 0.685 -0.335
H -1.238 1.620 -2.411
H -0.124 -3.639 2.246
C 0.209 2.085 -0.336
O 0.921 3.876 -1.960
C 1.020 -2.291 1.109
C -0.113 -1.532 0.491
H -2.088 -1.218 0.708
H -0.258 -1.815 -0.550
B 0.116 2.800 -1.750
H 2.008 -1.971 0.804
N -1.336 -1.698 1.181
H -0.434 2.656 0.343
H 0.768 4.264 -2.825
O 0.369 -0.135 0.459
O -1.280 0.322 -0.988

Structure: C=C[C@@H](N)OC(=O)CB(O)O

20
C6H9F2NO2
C -1.002 -3.028 1.841
H 0.122 -0.114 1.821
C 0.082 2.996 -1.672
H 1.300 -2.290 0.296
H 0.735 1.173 -2.538
F -0.169 3.540 -2.891
H -0.037 -3.443 2.091
H -2.081 -1.382 1.102
O -0.302 -0.216 -0.189
C 0.054 -0.902 1.073
O 1.326 1.281 0.228
H 1.032 3.376 -1.308
C 0.429 0.862 -0.466
C -1.112 -1.803 1.334
H -0.973 1.187 -2.069
C 0.027 1.495 -1.774
H 2.059 -0.947 0.904
F -0.896 3.428 -0.833
H -1.880 -3.627 2.027
N 1.289 -1.587 1.022

Structure: C=C[C@@H](N)OC(=O)CC(F)F

20
C6H10ClNO2
C 2.162 -0.905 -0.930
C -2.061 0.315 0.628
N -0.339 1.875 1.353
Cl 0.479 -1.826 -2.856
H -2.685 1.551 2.211
H 2.085 -2.957 -1.580
H 0.687 -2.451 -0.609
C 1.404 -2.141 -1.361
H -2.289 -0.529 -0.009
C 1.277 0.279 -0.621
H -0.190 1.376 2.219
H 2.721 -1.141 -0.021
C -2.901 0.695 1.588
O 0.165 -0.088 0.026
H -0.846 1.584 -0.604
H 2.872 -0.591 -1.691
C -0.774 1.012 0.319
O 1.557 1.419 -0.898
H -3.826 0.164 1.752
H 0.502 2.362 1.083

Structure: C=C[C@@H](N)OC(=O)CCCl

29
C11H14N2O2
C -0.649 -2.618 -3.780
H 1.403 -0.833 -2.232
C -0.324 1.995 -0.168
C 0.085 -0.126 3.577
C 1.058 0.784 3.162
C -0.397 -1.912 -2.681
N 0.582 -0.073 -3.941
H -1.230 -3.527 -3.728
H -0.606 -1.183 5.166
H -0.269 -2.309 -4.742
C -0.200 1.273 1.151
C 0.914 1.471 1.965
O -0.286 0.207 -1.699
C -1.165 0.358 1.567
O 1.546 1.512 -1.611
H -2.033 0.181 0.945
H 1.680 2.170 1.657
H 0.842 -0.416 5.437
H 1.172 0.743 -3.883
H 0.109 2.991 -0.103
H -0.309 0.175 -4.348
H -0.765 -2.235 -1.716
C 0.429 1.243 -1.238
C -1.029 -0.333 2.762
N 0.254 -0.863 4.752
C 0.417 -0.657 -2.659
H -1.790 -1.040 3.068
H 1.932 0.951 3.779
H -1.370 2.073 -0.458

Structure: C=C[C@@H](N)OC(=O)Cc1ccc(N)cc1